Effects of one substituent, computed (gas phase, 298.15 K, from a machine-learned potential, ±2 kJ/mol)

Bond dissociation enthalpy

substituent	molecule	product	bond dissociation enthalpy (kJ/mol)
carboxymethyl	O=CCC(CC(=O)O)CC(=O)O	O=C[CH]C(CC(=O)O)CC(=O)O + [H]	376.7
tert-butyl	CC(C)(C)C(CC=O)CC(=O)O	CC(C)(C)C([CH]C=O)CC(=O)O + [H]	378.9
H	O=CCCCC(=O)O	O=C[CH]CCC(=O)O + [H]	381.4
2-oxopropyl	CC(=O)CC(CC=O)CC(=O)O	CC(=O)CC([CH]C=O)CC(=O)O + [H]	382.3
cyclopropyl	O=CCC(CC(=O)O)C1CC1	O=C[CH]C(CC(=O)O)C1CC1 + [H]	383.2
trifluoromethyl	O=CCC(CC(=O)O)C(F)(F)F	O=C[CH]C(CC(=O)O)C(F)(F)F + [H]	388.3

substituent	molecule	product	bond dissociation enthalpy (kJ/mol)
phenyl	CON1CCN(c2ccccc2)CC1	CON1C[CH]N(c2ccccc2)CC1 + [H]	381.8
isopropyl	CON1CCN(C(C)C)CC1	CON1C[CH]N(C(C)C)CC1 + [H]	384.5
tert-butyl	CON1CCN(C(C)(C)C)CC1	CON1C[CH]N(C(C)(C)C)CC1 + [H]	385.0
vinyl	C=CN1CCN(OC)CC1	C=CN1[CH]CN(OC)CC1 + [H]	385.5
carbamoyl	CON1CCN(C(N)=O)CC1	CON1C[CH]N(C(N)=O)CC1 + [H]	385.9
H	CON1CCNCC1	CON1C[CH]NCC1 + [H]	388.5
dimethylamino	CON1CCN(N(C)C)CC1	CON1C[CH]N(N(C)C)CC1 + [H]	389.2
methyl	CON1CCN(C)CC1	CON1C[CH]N(C)CC1 + [H]	389.4
ethyl	CCN1CCN(OC)CC1	CCN1[CH]CN(OC)CC1 + [H]	389.4
aminomethyl	CON1CCN(CN)CC1	CON1C[CH]N(CN)CC1 + [H]	390.0
benzyl	CON1CCN(Cc2ccccc2)CC1	CON1C[CH]N(Cc2ccccc2)CC1 + [H]	391.7
methylthio	CON1CCN(SC)CC1	CON1C[CH]N(SC)CC1 + [H]	392.4
amino	CON1CCN(N)CC1	CON1C[CH]N(N)CC1 + [H]	393.3
nitro	CON1CCN([N+](=O)[O-])CC1	CON1C[CH]N([N+](=O)[O-])CC1 + [H]	394.3
formyl	CON1CCN(C=O)CC1	CON1C[CH]N(C=O)CC1 + [H]	394.7
acetyl	CON1CCN(C(C)=O)CC1	CON1C[CH]N(C(C)=O)CC1 + [H]	394.8
ethynyl	C#CN1CCN(OC)CC1	C#CN1[CH]CN(OC)CC1 + [H]	395.3
carboxy	CON1CCN(C(=O)O)CC1	CON1C[CH]N(C(=O)O)CC1 + [H]	395.7
mercapto	CON1CCN(S)CC1	CON1C[CH]N(S)CC1 + [H]	396.4
cyclopropyl	CON1CCN(C2CC2)CC1	CON1C[CH]N(C2CC2)CC1 + [H]	397.0
acetamido	CON1CCN(NC(C)=O)CC1	CON1C[CH]N(NC(C)=O)CC1 + [H]	397.0
hydroxymethyl	CON1CCN(CO)CC1	CON1C[CH]N(CO)CC1 + [H]	399.0
trifluoromethyl	CON1CCN(C(F)(F)F)CC1	CON1C[CH]N(C(F)(F)F)CC1 + [H]	399.3
methoxycarbonyl	COC(=O)N1CCN(OC)CC1	COC(=O)N1[CH]CN(OC)CC1 + [H]	399.5
methylsulfonyl	CON1CCN(S(C)(=O)=O)CC1	CON1C[CH]N(S(C)(=O)=O)CC1 + [H]	399.5
cyano	CON1CCN(C#N)CC1	CON1C[CH]N(C#N)CC1 + [H]	400.8
methoxy	CON1CCN(OC)CC1	CON1[CH]CN(OC)CC1 + [H]	402.2
acetoxy	CON1CCN(OC(C)=O)CC1	CON1C[CH]N(OC(C)=O)CC1 + [H]	402.2
hydroxy	CON1CCN(O)CC1	CON1C[CH]N(O)CC1 + [H]	402.9

Proton affinity

substituent	molecule	product	proton affinity (kJ/mol)
trifluoromethoxy	O=CN(CBr)COC(F)(F)F	[OH+]=CN(CBr)COC(F)(F)F	816.6
mercapto	O=CN(CS)CBr	[OH+]=CN(CS)CBr	838.5
4-cyanophenyl	N#Cc1ccc(CN(C=O)CBr)cc1	N#Cc1ccc(CN(C=[OH+])CBr)cc1	839.8
hydroxy	O=CN(CO)CBr	OCN(C=[OH+])CBr	843.2
4-pyridyl	O=CN(CBr)Cc1ccncc1	[OH+]=CN(CBr)Cc1ccncc1	846.0
H	CN(C=O)CBr	CN(C=[OH+])CBr	851.0
2-thienyl	O=CN(CBr)Cc1cccs1	[OH+]=CN(CBr)Cc1cccs1	860.2
benzyl	O=CN(CBr)CCc1ccccc1	[OH+]=CN(CBr)CCc1ccccc1	877.8
4-aminophenyl	Nc1ccc(CN(C=O)CBr)cc1	Nc1ccc(CN(C=[OH+])CBr)cc1	888.4